**Computed reaction energies (gas phase, 298.15 K, from a machine-learned potential, ±0.6 kcal/mol)**

reaction	ΔH (kcal/mol)	ΔG (kcal/mol)
N#CCC[SiH3] + C (methane) = CC#N (acetonitrile) + CC[SiH3]	1.5	0.5
N#CCC[SiH3] + O (water) = NC(=O)CC[SiH3]	-17.8	-6.2
CCC(S)C(=O)NCS + O (water) = CCC(S)C(=O)O + NCS	6.6	4.8
CCC(S)C(=O)NCS + C (methane) = CC(=O)NCS + CCCS	4.1	0.9
CCNC(=O)C(C)CC + O (water) = CCC(C)C(=O)O + CCN (ethylamine)	7.0	5.8
CCNC(=O)C(C)CC + ClCl (chlorine) = CCNC(=O)C(C)(Cl)CC + Cl (hydrogen chloride)	-32.8	-31.5
CCNC(=O)C(O)CF = CCNC(=O)C(=O)CF + [H][H] (hydrogen)	21.5	12.2
CCNC(=O)C(O)CF + C (methane) = CCNC(C)=O + OCCF	7.5	4.0
CNC(=O)CCC1CC1 + [H][H] (hydrogen) = CCCCCC(=O)NC	-35.6	-28.1
CNC(=O)CCC1CC1 + C (methane) = CC1CC1 (methylcyclopropane) + CCC(=O)NC	4.0	1.6
C#CC(C)C(=O)O + ClCl (chlorine) = C#CC(CCl)C(=O)O + Cl (hydrogen chloride)	-26.9	-26.4
C#CC(C)C(=O)O + [H][H] (hydrogen) = C=CC(C)C(=O)O	-42.2	-33.1
C=C(C)C(C)C(=O)O + Br (hydrogen bromide) = CC(C(=O)O)C(C)(C)Br	-18.2	-6.6
C=C(C)C(C)C(=O)O + C (methane) = C=CC (propene) + CC(C)C(=O)O	4.5	2.4
CC#CC(CN)C(=O)O = CC#CCCN + O=C=O (carbon dioxide)	-7.7	-18.5
CC#CC(CN)C(=O)O + [H][H] (hydrogen) = CC=CC(CN)C(=O)O	-39.8	-29.5